Computed reaction energies (gas phase, 298.15 K, ±0.03 eV)

reaction	type	heat of reaction (eV)
COCOC + chlorine, ClCl -> COC(Cl)OC + hydrogen chloride, Cl	chlorination of a saturated carbon	-1.468
COCOC(C)=O + methane, C -> ethane, CC + COCOC=O	exchange of groups with methane	0.433
COCOC(F)(F)F + chlorine, ClCl -> FC(F)(F)OCOCCl + hydrogen chloride, Cl	chlorination of a saturated carbon	-1.331
COCOCB(O)O + chlorine, ClCl -> OB(O)COCOCCl + hydrogen chloride, Cl	chlorination of a saturated carbon	-1.327
COCOCC(=O)O + methane, C -> CCOCOC + formic acid, O=CO	exchange of groups with methane	0.272
COCOCC(C)(C)C + methane, C -> ethane, CC + COCOCC(C)C	exchange of groups with methane	0.233